Computed bond dissociation enthalpy by substituent (isolated molecules, 298.15 K, machine-learned potential, ±0.02 eV):

substituent,molecule,product,bond dissociation enthalpy (eV)
hydroxymethyl,CN(CC1CC1)C(=O)CCO,CN([C]=O)CC1CC1 + [CH2]CO,3.860
hydroxy,CN(CC1CC1)C(=O)CO,CN([C]=O)CC1CC1 + [CH2]O,3.682
H,CC(=O)N(C)CC1CC1,[CH3] + CN([C]=O)CC1CC1,3.724
methylsulfonyl,CN(CC1CC1)C(=O)CS(C)(=O)=O,CN([C]=O)CC1CC1 + [CH2]S(C)(=O)=O,3.852
fluoromethyl,CN(CC1CC1)C(=O)CCF,CN([C]=O)CC1CC1 + [CH2]CF,3.741
dimethylamino,CN(C)CC(=O)N(C)CC1CC1,[CH2]N(C)C + CN([C]=O)CC1CC1,3.324
amino,CN(CC1CC1)C(=O)CN,CN([C]=O)CC1CC1 + [CH2]N,3.409
formyl,CN(CC1CC1)C(=O)CC=O,CN([C]=O)CC1CC1 + [CH2]C=O,3.364
methoxy,COCC(=O)N(C)CC1CC1,[CH2]OC + CN([C]=O)CC1CC1,3.480
ethynyl,C#CCC(=O)N(C)CC1CC1,C#C[CH2] + CN([C]=O)CC1CC1,3.165
chloro,CN(CC1CC1)C(=O)CCl,CN([C]=O)CC1CC1 + [CH2]Cl,3.519
aminomethyl,CN(CC1CC1)C(=O)CCN,CN([C]=O)CC1CC1 + [CH2]CN,3.793